Proton affinities (calculated, gas phase, 298.15 K, ±2 kJ/mol)

**CSC(C)CC(C)(C)C**

ion formed: atom | proton affinity (kJ/mol)
C[SH+]C(C)CC(C)(C)C: S | 869

**OCCC1CCCC1F**

[OH2+]CCC1CCCC1F: O | 848